# Computed conformers (gas phase, atoms numbered as in the SMILES, hydrogens last, ±0.4 kJ/mol)

## COC(C)(COC(F)(F)F)OC

conformer: shape | relative energy (kJ/mol)
1: C1-O2-C3-C4 175°; O2-C3-C5-O6 54°; C3-C5-O6-C7 -176°; C5-O6-C7-F8 -179°; O2-C3-O11-C12 -63° | 0.0
2: C1-O2-C3-C4 -53°; O2-C3-C5-O6 72°; C3-C5-O6-C7 -177°; C5-O6-C7-F8 61°; O2-C3-O11-C12 56° | 5.3
3: C1-O2-C3-C4 -179°; O2-C3-C5-O6 -72°; C3-C5-O6-C7 -176°; C5-O6-C7-F8 -178°; O2-C3-O11-C12 -60° | 10.7
4: C1-O2-C3-C4 -180°; O2-C3-C5-O6 161°; C3-C5-O6-C7 82°; C5-O6-C7-F8 -87°; O2-C3-O11-C12 -68° | 12.1

## COC(C)(CS)OC

1: C1-O2-C3-C4 179°; O2-C3-C5-S6 -56°; C3-C5-S6-H17 47°; O2-C3-O7-C8 62° | 0.0
2: C1-O2-C3-C4 -180°; O2-C3-C5-S6 -49°; C3-C5-S6-H17 -165°; O2-C3-O7-C8 62° | 4.2
3: C1-O2-C3-C4 53°; O2-C3-C5-S6 -69°; C3-C5-S6-H17 -81°; O2-C3-O7-C8 -57° | 7.4
4: C1-O2-C3-C4 178°; O2-C3-C5-S6 179°; C3-C5-S6-H17 146°; O2-C3-O7-C8 64° | 9.9
5: C1-O2-C3-C4 -179°; O2-C3-C5-S6 -81°; C3-C5-S6-H17 -54°; O2-C3-O7-C8 -60° | 10.6

## COC(C)(Cc1ccncc1)OC

1: C1-O2-C3-C4 54°; O2-C3-C5-C6 -73°; C3-C5-C6-C7 -107°; O2-C3-O12-C13 -59° | 0.0
2: C1-O2-C3-C4 -57°; O2-C3-C5-C6 174°; C3-C5-C6-C7 60°; O2-C3-O12-C13 54° | 2.7
3: C1-O2-C3-C4 57°; O2-C3-C5-C6 54°; C3-C5-C6-C7 118°; O2-C3-O12-C13 -53° | 9.8
4: C1-O2-C3-C4 -45°; O2-C3-C5-C6 -178°; C3-C5-C6-C7 104°; O2-C3-O12-C13 67° | 13.5